Calculated proton affinities (isolated molecules, 298.15 K, machine-learned potential, ±2 kJ/mol)

Nc1nc(Br)c[nH]1

ion formed: atom | proton affinity (kJ/mol)
Nc1[nH]cc(Br)[nH+]1: N | 943.4
[NH3+]c1nc(Br)c[nH]1: N | 821.6

CN(C)c1nc(S)co1

CN(C)c1[nH+]c(S)co1: N | 947.2
C[NH+](C)c1nc(S)co1: N | 866.2
CN(C)c1nc([SH2+])co1: S | 805.2

COC(=O)CC(C)CNC(C)=O

COC(=O)CC(C)CNC(C)=[OH+]: O | 943.2

c1ncnc(COC23CCCNCCC2NCC3)n1

c1ncnc(COC23CCC[NH2+]CCC2NCC3)n1: N | 1022.9
c1ncnc(COC23CCCNCCC2[NH2+]CC3)n1: N | 1021.3

C=Cc1cc(NC(C)=O)nc(OC(C)=O)n1

C=Cc1cc(NC(C)=O)nc(OC(C)=O)[nH+]1: N | 958.3
C=Cc1cc(NC(C)=O)[nH+]c(OC(C)=O)n1: N | 948.3
C=Cc1cc(NC(C)=[OH+])nc(OC(C)=O)n1: O | 919.6

O=C(Nc1cnccn1)c1ncn[nH]1

O=C(Nc1cncc[nH+]1)c1ncn[nH]1: N | 906.4
O=C(Nc1c[nH+]ccn1)c1ncn[nH]1: N | 897.7
O=C(Nc1cnccn1)c1[nH]nc[nH+]1: N | 889.2
[OH+]=C(Nc1cnccn1)c1ncn[nH]1: O | 878.7
O=C(Nc1cnccn1)c1nc[nH+][nH]1: N | 835.3

OCCNc1cccc(Cc2ccccc2)c1

OCC[NH2+]c1cccc(Cc2ccccc2)c1: N | 949.3

NC1COCS1

[NH3+]C1COCS1: N | 898.1
NC1C[OH+]CS1: O | 787.3